Reaction enthalpies from bond strengths, calculated (gas phase, 298.15 K, bond dissociation enthalpies in kJ/mol, ±1.9 kJ/mol)

C=CC(C)CCl + O (water) -> C=CC(O)CCl + C (methane)
Broken: C-C in C=CC(C)CCl 316, O-H in O (water) 496
Formed: C-O in C=CC(O)CCl 345, C-H in C (methane) 438
ΔH = 812 - 783 = 29 kJ/mol

NCOCC1CO1 + O (water) -> NCOO + CC1CO1 (methyloxirane)
Broken: O-C in NCOCC1CO1 348, O-H in O (water) 496
Formed: O-O in NCOO 188, C-H in CC1CO1 (methyloxirane) 417
ΔH = 844 - 605 = 239 kJ/mol